# Bond dissociation enthalpies (computed, gas phase, 298.15 K, machine-learned potential, ±0.5 kcal/mol)

## CN(C)C1CNC1

{"bond": "C-N", "radicals_formed": "[CH3] (methyl radical) + C[N]C1CNC1", "bond_dissociation_enthalpy_kcal_per_mol": 78.8}
{"bond": "C-N", "radicals_formed": "C[N]C + [CH]1CNC1", "bond_dissociation_enthalpy_kcal_per_mol": 83.1}
{"bond": "C-H", "radicals_formed": "[CH2]N(C)C1CNC1 + [H] (hydrogen atom)", "bond_dissociation_enthalpy_kcal_per_mol": 94.3}
{"bond": "C-H", "radicals_formed": "CN(C)[C]1CNC1 + [H] (hydrogen atom)", "bond_dissociation_enthalpy_kcal_per_mol": 93.9}
{"bond": "C-H", "radicals_formed": "CN(C)C1[CH]NC1 + [H] (hydrogen atom)", "bond_dissociation_enthalpy_kcal_per_mol": 94.5}
{"bond": "N-H", "radicals_formed": "CN(C)C1C[N]C1 + [H] (hydrogen atom)", "bond_dissociation_enthalpy_kcal_per_mol": 93.6}

## CN(C)C1COCC2(O)SCCC2(C)C1

{"bond": "C-N", "radicals_formed": "[CH3] (methyl radical) + C[N]C1COCC2(O)SCCC2(C)C1", "bond_dissociation_enthalpy_kcal_per_mol": 77.1}
{"bond": "C-N", "radicals_formed": "C[N]C + CC12C[CH]COCC1(O)SCC2", "bond_dissociation_enthalpy_kcal_per_mol": 74.0}
{"bond": "C-O", "radicals_formed": "CN(C)C1COC[C]2SCCC2(C)C1 + [OH] (hydroxyl radical)", "bond_dissociation_enthalpy_kcal_per_mol": 87.5}
{"bond": "C-C", "radicals_formed": "CN(C)C1COCC2(O)SCC[C]2C1 + [CH3] (methyl radical)", "bond_dissociation_enthalpy_kcal_per_mol": 81.3}
{"bond": "C-H", "radicals_formed": "[CH2]N(C)C1COCC2(O)SCCC2(C)C1 + [H] (hydrogen atom)", "bond_dissociation_enthalpy_kcal_per_mol": 90.7}
{"bond": "C-H", "radicals_formed": "CN(C)[C]1COCC2(O)SCCC2(C)C1 + [H] (hydrogen atom)", "bond_dissociation_enthalpy_kcal_per_mol": 89.9}
{"bond": "C-H", "radicals_formed": "CN(C)C1[CH]OCC2(O)SCCC2(C)C1 + [H] (hydrogen atom)", "bond_dissociation_enthalpy_kcal_per_mol": 95.8}
{"bond": "C-H", "radicals_formed": "CN(C)C1CO[CH]C2(O)SCCC2(C)C1 + [H] (hydrogen atom)", "bond_dissociation_enthalpy_kcal_per_mol": 93.4}
{"bond": "O-H", "radicals_formed": "CN(C)C1COCC2([O])SCCC2(C)C1 + [H] (hydrogen atom)", "bond_dissociation_enthalpy_kcal_per_mol": 99.0}
{"bond": "C-H", "radicals_formed": "CN(C)C1COCC2(O)S[CH]CC2(C)C1 + [H] (hydrogen atom)", "bond_dissociation_enthalpy_kcal_per_mol": 92.5}
{"bond": "C-H", "radicals_formed": "CN(C)C1COCC2(O)SC[CH]C2(C)C1 + [H] (hydrogen atom)", "bond_dissociation_enthalpy_kcal_per_mol": 98.8}
{"bond": "C-H", "radicals_formed": "[CH2]C12CCSC1(O)COCC(N(C)C)C2 + [H] (hydrogen atom)", "bond_dissociation_enthalpy_kcal_per_mol": 99.4}
{"bond": "C-H", "radicals_formed": "CN(C)C1[CH]C2(C)CCSC2(O)COC1 + [H] (hydrogen atom)", "bond_dissociation_enthalpy_kcal_per_mol": 94.7}

## CN(C)C1CSC2CCNC21

{"bond": "C-N", "radicals_formed": "[CH3] (methyl radical) + C[N]C1CSC2CCNC12", "bond_dissociation_enthalpy_kcal_per_mol": 78.8}
{"bond": "C-N", "radicals_formed": "C[N]C + [CH]1CSC2CCNC12", "bond_dissociation_enthalpy_kcal_per_mol": 80.6}
{"bond": "C-H", "radicals_formed": "[CH2]N(C)C1CSC2CCNC21 + [H] (hydrogen atom)", "bond_dissociation_enthalpy_kcal_per_mol": 93.7}
{"bond": "C-H", "radicals_formed": "CN(C)[C]1CSC2CCNC12 + [H] (hydrogen atom)", "bond_dissociation_enthalpy_kcal_per_mol": 92.9}
{"bond": "C-H", "radicals_formed": "CN(C)C1[CH]SC2CCNC21 + [H] (hydrogen atom)", "bond_dissociation_enthalpy_kcal_per_mol": 92.9}
{"bond": "C-H", "radicals_formed": "CN(C)C1CS[C]2CCNC21 + [H] (hydrogen atom)", "bond_dissociation_enthalpy_kcal_per_mol": 94.5}
{"bond": "C-H", "radicals_formed": "CN(C)C1CSC2[CH]CNC21 + [H] (hydrogen atom)", "bond_dissociation_enthalpy_kcal_per_mol": 98.8}
{"bond": "C-H", "radicals_formed": "CN(C)C1CSC2C[CH]NC21 + [H] (hydrogen atom)", "bond_dissociation_enthalpy_kcal_per_mol": 91.3}
{"bond": "N-H", "radicals_formed": "CN(C)C1CSC2CC[N]C21 + [H] (hydrogen atom)", "bond_dissociation_enthalpy_kcal_per_mol": 95.3}
{"bond": "C-H", "radicals_formed": "CN(C)C1CSC2CCN[C]21 + [H] (hydrogen atom)", "bond_dissociation_enthalpy_kcal_per_mol": 90.6}